# Conformers of C=C(/C=C/C(C)C)CCl, calculated (gas phase, atoms numbered as in the SMILES, hydrogens last, ±0.1 kcal/mol)

conformer: shape | relative energy (kcal/mol)
1: C1-C2-C3-C4 179°; C3-C4-C5-C6 -119°; C1-C2-C8-Cl9 109° | 0.00
2: C1-C2-C3-C4 180°; C3-C4-C5-C6 4°; C1-C2-C8-Cl9 109° | 0.34
3: C1-C2-C3-C4 180°; C3-C4-C5-C6 -119°; C1-C2-C8-Cl9 0° | 0.59
4: C1-C2-C3-C4 178°; C3-C4-C5-C6 -4°; C1-C2-C8-Cl9 1° | 0.97
5: C1-C2-C3-C4 37°; C3-C4-C5-C6 123°; C1-C2-C8-Cl9 -119° | 2.25